## Conformers, calculated (gas phase, atoms numbered as in the SMILES, hydrogens last, machine-learned potential, ±0.1 kcal/mol)

### CC(=O)[C@@H](N[C@H]1c2[nH]cnc2CC[C@@H]1C(F)F)C1CCCCCC1

| conformer | shape | ΔE (kcal/mol) |
| --- | --- | --- |
| 1 | C1-C2-C4-N5 134°; C2-C4-N5-C6 -60°; C4-N5-C6-C7 120°; C13-C14-C15-F16 58°; C2-C4-C18-C19 50°; hydrogen bond N8-H···O3 2.02 Å | 0.00 |
| 2 | C1-C2-C4-N5 157°; C2-C4-N5-C6 -89°; C4-N5-C6-C7 -68°; C13-C14-C15-F16 -57°; C2-C4-C18-C19 -65° | 0.57 |
| 3 | C1-C2-C4-N5 153°; C2-C4-N5-C6 -67°; C4-N5-C6-C7 123°; C13-C14-C15-F16 -61°; C2-C4-C18-C19 66°; hydrogen bond N8-H···O3 2.00 Å | 0.83 |
| 4 | C1-C2-C4-N5 174°; C2-C4-N5-C6 -68°; C4-N5-C6-C7 134°; C13-C14-C15-F16 55°; C2-C4-C18-C19 166°; hydrogen bond N8-H···O3 2.19 Å | 1.41 |

### CC(=O)[C@@H](N[C@H]1c2[nH]cnc2CC[C@H]1C(F)F)C1CCCCCC1

| conformer | shape | ΔE (kcal/mol) |
| --- | --- | --- |
| 1 | C1-C2-C4-N5 171°; C2-C4-N5-C6 -63°; C4-N5-C6-C7 129°; C13-C14-C15-F16 180°; C2-C4-C18-C19 -68°; hydrogen bond N8-H···O3 2.08 Å | 0.00 |
| 2 | C1-C2-C4-N5 165°; C2-C4-N5-C6 -64°; C4-N5-C6-C7 130°; C13-C14-C15-F16 -178°; C2-C4-C18-C19 -55°; hydrogen bond N8-H···O3 2.08 Å | 2.65 |
| 3 | C1-C2-C4-N5 -64°; C2-C4-N5-C6 -70°; C4-N5-C6-C7 92°; C13-C14-C15-F16 177°; C2-C4-C18-C19 170°; hydrogen bond N8-H···O3 2.12 Å | 3.08 |
| 4 | C1-C2-C4-N5 164°; C2-C4-N5-C6 -93°; C4-N5-C6-C7 -50°; C13-C14-C15-F16 177°; C2-C4-C18-C19 164° | 5.55 |
| 5 | C1-C2-C4-N5 157°; C2-C4-N5-C6 -90°; C4-N5-C6-C7 -46°; C13-C14-C15-F16 177°; C2-C4-C18-C19 162° | 5.86 |

### NC(=O)c1cccc(C(=O)NC2CCCCC2)c1

| conformer | shape | ΔE (kcal/mol) |
| --- | --- | --- |
| 1 | H19-N1-C2-O3 164°; N1-C2-C4-C5 163°; C7-C8-C9-O10 -158°; C8-C9-N11-C12 175°; C9-N11-C12-C13 161°; N11 on C12 equatorial | 0.00 |
| 2 | H19-N1-C2-O3 -164°; N1-C2-C4-C5 -167°; C7-C8-C9-O10 156°; C8-C9-N11-C12 -180°; C9-N11-C12-C13 151°; N11 on C12 equatorial | 0.18 |
| 3 | H19-N1-C2-O3 -9°; N1-C2-C4-C5 17°; C7-C8-C9-O10 19°; C8-C9-N11-C12 -178°; C9-N11-C12-C13 82°; N11 on C12 equatorial | 0.28 |
| 4 | H19-N1-C2-O3 157°; N1-C2-C4-C5 160°; C7-C8-C9-O10 18°; C8-C9-N11-C12 176°; C9-N11-C12-C13 156°; N11 on C12 equatorial | 1.30 |
| 5 | H19-N1-C2-O3 157°; N1-C2-C4-C5 157°; C7-C8-C9-O10 -28°; C8-C9-N11-C12 -178°; C9-N11-C12-C13 156°; N11 on C12 axial | 1.61 |

### C=C[C@@H](N/C=C/OC(C)=O)c1ccco1

| conformer | shape | ΔE (kcal/mol) |
| --- | --- | --- |
| 1 | C1-C2-C3-N4 -130°; C2-C3-N4-C5 -171°; C3-N4-C5-C6 13°; C5-C6-O7-C8 -179°; C6-O7-C8-C9 -178° | 0.00 |
| 2 | C1-C2-C3-N4 11°; C2-C3-N4-C5 -171°; C3-N4-C5-C6 13°; C5-C6-O7-C8 172°; C6-O7-C8-C9 180° | 0.47 |
| 3 | C1-C2-C3-N4 120°; C2-C3-N4-C5 -174°; C3-N4-C5-C6 14°; C5-C6-O7-C8 178°; C6-O7-C8-C9 -178° | 1.17 |
| 4 | C1-C2-C3-N4 122°; C2-C3-N4-C5 -169°; C3-N4-C5-C6 134°; C5-C6-O7-C8 169°; C6-O7-C8-C9 178° | 1.42 |
| 5 | C1-C2-C3-N4 -137°; C2-C3-N4-C5 64°; C3-N4-C5-C6 140°; C5-C6-O7-C8 175°; C6-O7-C8-C9 -179° | 2.20 |